Geometry and vibrations of O=C(C/C=N\O)c1ccc2[nH]ccc2n1, C10H9N3O2, calculated (gas phase, Å, at the energy minimum)

Harmonic vibrations (cm^-1): 26, 43, 71, 75, 108, 199, 223, 264, 295, 322, 397, 400, 404, 436, 479, 500, 544, 584, 612, 653, 667, 703, 746, 782, 806, 828, 833, 858, 886, 901, 915, 946, 970, 982, 1019, 1081, 1106, 1111, 1138, 1190, 1196, 1257, 1291, 1316, 1336, 1356, 1369, 1408, 1420, 1448, 1464, 1503, 1557, 1608, 1658, 1712, 1749, 3061, 3088, 3193, 3209, 3223, 3260, 3279, 3689, 3848
Zero-point energy: 4.935 eV
Entropy at 298.15 K (vibrations below 60 cm^-1 counted as 60): 474.0 J/(mol K)
Rotational constants (GHz): 1.380, 0.298, 0.246

24
C10H9N3O2
H 2.6464 -3.3229 0.9256
O -0.2684 -4.6369 0.8060
N -0.5010 0.1783 -0.1175
H -1.2993 4.4697 -0.9821
N -1.4573 3.4917 -0.8334
H 2.5905 1.4781 0.1864
C 0.7426 -2.2343 0.4914
C 1.5768 -3.4273 0.8125
C 1.5273 1.5014 0.0022
C 1.5538 -0.9632 0.4122
H -3.3155 0.7838 -0.6894
H -0.4706 -5.5628 0.9536
H 1.3920 3.6202 -0.3687
C -0.5013 2.5675 -0.5169
C -1.1484 1.3112 -0.4147
H 0.2055 -2.3750 -0.4486
O 2.7529 -0.9399 0.6035
C 0.8104 0.2932 0.0817
C -2.5375 1.5254 -0.6846
H -3.5619 3.4234 -1.1812
C -2.6802 2.8587 -0.9347
H -0.0539 -2.1066 1.2269
N 1.1289 -4.6106 0.9728
C 0.8682 2.6768 -0.3030